Calculated reaction enthalpies from bond strengths (isolated molecules, 298.15 K, bond dissociation enthalpies in kJ/mol, machine-learned potential, ±2 kJ/mol):

CC(C)CC(=O)c1cccc(Cl)c1 + hydrogen sulfide (S) -> methanethiol (CS) + CCCC(=O)c1cccc(Cl)c1: ΔH 25 kJ/mol
  broken: C-C in CC(C)CC(=O)c1cccc(Cl)c1 370, S-H in hydrogen sulfide (S) 380
  formed: C-S in methanethiol (CS) 311, C-H in CCCC(=O)c1cccc(Cl)c1 414